Tautomeric equilibria, computed (isolated molecules, 298.15 K, ±1.4 to 3 kJ/mol):

| tautomer A | tautomer B | ΔH (A to B) (kJ/mol) | ΔG (A to B) (kJ/mol) |
| --- | --- | --- | --- |
| C=CC(OC(=C)O)c1ccccc1 | C=CC(OC(C)=O)c1ccccc1 | -109 | -111 |
| C=C(O)CCOC | COCCC(C)=O | -42 | -48 |
| COCC=C(C)O | COCCC(C)=O | -33 | -39 |
| OC=C1CCC=CC1c1ccc(C(F)(F)F)cc1 | O=CC1CCC=CC1c1ccc(C(F)(F)F)cc1 | -32 | -32 |